Computed isomers (gas phase, 298.15 K)

C6H13NO2Si (±0.02 eV)

| isomer | ΔH relative to the lowest isomer listed (eV) |
| --- | --- |
| C=C(C)[SiH2]OCNC(C)=O | 0.000 |
| CN(C)COC(=O)/C=C\[SiH3] | 1.836 |
| C=NOC(=O)C[Si](C)(C)C | 1.216 |
| C[Si](C)(C)C[C@@H](C=O)N=O | 2.432 |

C9H23NOSi (±0.02 eV)

| isomer | ΔH relative to the lowest isomer listed (eV) |
| --- | --- |
| CC(C)(C)[C@@](N)(O)C[Si](C)(C)C | 0.000 |
| CC(C)(C)C[C@@](N)(O)[Si](C)(C)C | 0.402 |

C14H29N3O2Si (±0.04 eV)

| isomer | ΔH relative to the lowest isomer listed (eV) |
| --- | --- |
| C[C@@H]1CC[C@@H]([Si](C)(C)C)N(C/N=N/[C@@H]2CCOCO2)C1 | 1.758 |
| C[Si](C)(C)[C@@H]1CC[C@@H]1C[C@@]1(NO)CCN[C@@H]2ONC[C@@H]21 | 3.718 |
| C[Si](C)(CNO)N1C[C@@H](C(N)=O)C[C@H]2CCCC[C@@H]2C1 | 0.000 |

C11H22Si (±0.01 eV)

| isomer | ΔH relative to the lowest isomer listed (eV) |
| --- | --- |
| C[Si](C)(C)[C@@H]1C[C@H]2CCC[C@@H]1C2 | 0.000 |
| C[Si](C)(C)[C@@H]1C[C@@H]2CCC[C@H]1C2 | 0.078 |

C16H25ClN4O3 (±0.015 eV)

| isomer | ΔH relative to the lowest isomer listed (eV) |
| --- | --- |
| C#C[C@@H](n1cnnc1Cl)[C@@](O)(OCCC)OC1CCCNCCC1 | 0.009 |
| C#C[C@@H](n1cnnc1Cl)[C@](O)(OCCC)OC1CCCNCCC1 | 0.000 |

C11H13N3O2 (±0.011 eV)

| isomer | ΔH relative to the lowest isomer listed (eV) |
| --- | --- |
| O=C[C@@H]1CCN[C@]1(C=O)Cc1cccnn1 | 0.083 |
| O=C[C@@H]1CCN[C@@]1(C=O)Cc1cccnn1 | 0.000 |